## Bond dissociation enthalpies (calculated, gas phase, 298.15 K, machine-learned potential, ±0.5 kcal/mol)

### CN(CC#N)C(=O)CO

bond: radicals formed | bond dissociation enthalpy (kcal/mol)
C-N: methyl radical, [CH3] + N#CC[N]C(=O)CO | 92.4
C-N: C[N]C(=O)CO + [CH2]C#N | 80.6
C-C: [CH2]N(C)C(=O)CO + [C]#N | 109.2
C-N: C[N]CC#N + O=[C]CO | 93.7
C-C: CN([C]=O)CC#N + [CH2]O | 85.4
C-O: [CH2]C(=O)N(C)CC#N + hydroxyl radical, [OH] | 92.7
C-H: [CH2]N(CC#N)C(=O)CO + hydrogen atom, [H] | 94.6
C-H: CN([CH]C#N)C(=O)CO + hydrogen atom, [H] | 85.0
C-H: CN(CC#N)C(=O)[CH]O + hydrogen atom, [H] | 84.7
O-H: CN(CC#N)C(=O)C[O] + hydrogen atom, [H] | 109.6

### CN(CC#N)C(=O)CS

C-N: methyl radical, [CH3] + N#CC[N]C(=O)CS | 90.5
C-N: C[N]C(=O)CS + [CH2]C#N | 79.4
C-C: [CH2]N(C)C(=O)CS + [C]#N | 109.6
C-N: C[N]CC#N + O=[C]CS | 90.8
C-C: CN([C]=O)CC#N + [CH2]S | 79.4
C-S: [CH2]C(=O)N(C)CC#N + sulfanyl radical, [SH] | 70.4
C-H: [CH2]N(CC#N)C(=O)CS + hydrogen atom, [H] | 94.4
C-H: CN([CH]C#N)C(=O)CS + hydrogen atom, [H] | 84.3
C-H: CN(CC#N)C(=O)[CH]S + hydrogen atom, [H] | 84.5
S-H: CN(CC#N)C(=O)C[S] + hydrogen atom, [H] | 88.0